# Calculated conformers (gas phase, atoms numbered as in the SMILES, hydrogens last, ±0.4 kJ/mol)

## NCCNC(=O)c1cccc(C=O)c1

{"conformer": "1", "shape": "H15-N1-C2-C3 -74°; N1-C2-C3-N4 -55°; C2-C3-N4-C5 -161°; C3-N4-C5-O6 3°; N4-C5-C7-C8 164°", "delta_e_kj_per_mol": 0.0}
{"conformer": "2", "shape": "H15-N1-C2-C3 -169°; N1-C2-C3-N4 55°; C2-C3-N4-C5 141°; C3-N4-C5-O6 1°; N4-C5-C7-C8 163°", "delta_e_kj_per_mol": 0.9}
{"conformer": "3", "shape": "H15-N1-C2-C3 171°; N1-C2-C3-N4 61°; C2-C3-N4-C5 83°; C3-N4-C5-O6 0°; N4-C5-C7-C8 -161°", "delta_e_kj_per_mol": 5.6}
{"conformer": "4", "shape": "H15-N1-C2-C3 -80°; N1-C2-C3-N4 57°; C2-C3-N4-C5 79°; C3-N4-C5-O6 3°; N4-C5-C7-C8 -22°", "delta_e_kj_per_mol": 6.8}
{"conformer": "5", "shape": "H15-N1-C2-C3 65°; N1-C2-C3-N4 -59°; C2-C3-N4-C5 96°; C3-N4-C5-O6 0°; N4-C5-C7-C8 157°", "delta_e_kj_per_mol": 9.8}

## NCCNC(=O)c1cccc(CO)c1

{"conformer": "1", "shape": "H15-N1-C2-C3 171°; N1-C2-C3-N4 -56°; C2-C3-N4-C5 -163°; C3-N4-C5-O6 3°; N4-C5-C7-C8 -18°", "delta_e_kj_per_mol": 0.0}
{"conformer": "2", "shape": "H15-N1-C2-C3 -169°; N1-C2-C3-N4 55°; C2-C3-N4-C5 138°; C3-N4-C5-O6 2°; N4-C5-C7-C8 -19°", "delta_e_kj_per_mol": 0.8}
{"conformer": "3", "shape": "H15-N1-C2-C3 72°; N1-C2-C3-N4 57°; C2-C3-N4-C5 164°; C3-N4-C5-O6 -4°; N4-C5-C7-C8 -160°", "delta_e_kj_per_mol": 3.5}
{"conformer": "4", "shape": "H15-N1-C2-C3 77°; N1-C2-C3-N4 -58°; C2-C3-N4-C5 -80°; C3-N4-C5-O6 -1°; N4-C5-C7-C8 -158°", "delta_e_kj_per_mol": 4.8}
{"conformer": "5", "shape": "H15-N1-C2-C3 -62°; N1-C2-C3-N4 176°; C2-C3-N4-C5 -83°; C3-N4-C5-O6 0°; N4-C5-C7-C8 159°", "delta_e_kj_per_mol": 8.8}